## Geometry, calculated (gas phase, Å, at the energy minimum)

11
C3H2F4O2
H -0.60 1.22 0.18
F 1.35 0.93 1.65
C -0.25 0.57 -0.62
F -2.44 0.24 -1.29
O 0.97 -0.06 -0.30
F 2.29 -0.94 1.16
O -1.27 -1.61 -0.95
C 1.19 -0.24 1.02
H -0.08 1.19 -1.50
F 0.18 -0.87 1.62
C -1.32 -0.43 -0.95

Structure: O=C(F)COC(F)(F)F